Conformers of CCC[P@H]Br, computed (gas phase, atoms numbered as in the SMILES, hydrogens last, ±0.4 kJ/mol)

conformer: shape | ΔE (kJ/mol)
1: C1-C2-C3-P4 -178°; C2-C3-P4-Br5 57° | 0.0
2: C1-C2-C3-P4 -178°; C2-C3-P4-Br5 -76° | 0.6
3: C1-C2-C3-P4 59°; C2-C3-P4-Br5 45° | 1.4
4: C1-C2-C3-P4 -64°; C2-C3-P4-Br5 -74° | 2.2
5: C1-C2-C3-P4 179°; C2-C3-P4-Br5 170° | 2.4